One bond to hydrogen stretched or pressed: calculated positions (Å) and forces (eV/Å, ±0.009); atoms in the order of the SMILES, hydrogens last

molecule	bond	relaxed length (Å)	length (Å)	force on H, away from its neighbour (eV/Å)	energy above the relaxed shape (eV)
CC(=O)Cc1ccnc(C#N)n1	C4–H16	1.088	1.198	-2.708	0.165

CC(=O)Cc1ccnc(C#N)n1

19
positions, forces
C -0.987 -2.197 1.267 0.003 0.008 -0.011
C 0.044 -1.212 1.735 0.107 0.048 0.089
O 1.114 -1.534 2.196 -0.020 -0.031 -0.011
C -0.302 0.267 1.559 1.170 1.260 1.714
C 0.154 0.698 0.197 0.089 0.067 0.083
C 1.441 1.183 -0.027 0.013 -0.001 0.029
C 1.779 1.515 -1.327 0.002 0.001 -0.023
N 0.926 1.377 -2.347 -0.026 -0.009 0.004
C -0.268 0.893 -2.019 0.045 0.015 0.013
C -1.209 0.720 -3.107 -0.055 -0.013 -0.052
N -1.966 0.573 -3.969 0.039 0.011 0.041
N -0.710 0.545 -0.810 -0.034 -0.015 -0.001
H -1.323 -1.931 0.265 -0.008 -0.003 -0.005
H -1.857 -2.135 1.921 -0.015 0.000 0.006
H -0.582 -3.203 1.286 0.002 0.011 0.002
H 0.277 0.883 2.408 -1.312 -1.390 -1.918
H -1.375 0.424 1.636 0.018 0.045 0.056
H 2.144 1.290 0.786 -0.018 -0.001 -0.015
H 2.757 1.904 -1.572 0.000 -0.002 -0.001